Conformers, calculated (gas phase, atoms numbered as in the SMILES, hydrogens last, from a machine-learned potential, ±0.1 kcal/mol)

**C[C@H]1CO[C@@H](F)C1**

conformer	shape	relative energy (kcal/mol)
1	differs in other angles	0.00
2	differs in other angles	0.09

**CC(C)CCOc1ccc(/C=N\C2CCCCCC2)cc1**

conformer	shape	relative energy (kcal/mol)
1	C1-C2-C4-C5 176°; C2-C4-C5-O6 -61°; C4-C5-O6-C7 178°; C5-O6-C7-C8 -180°; C9-C10-C11-N12 -43°	0.00
2	C1-C2-C4-C5 174°; C2-C4-C5-O6 -174°; C4-C5-O6-C7 180°; C5-O6-C7-C8 0°; C9-C10-C11-N12 148°	0.32
3	C1-C2-C4-C5 57°; C2-C4-C5-O6 51°; C4-C5-O6-C7 74°; C5-O6-C7-C8 -170°; C9-C10-C11-N12 -142°	0.81
4	C1-C2-C4-C5 172°; C2-C4-C5-O6 78°; C4-C5-O6-C7 -180°; C5-O6-C7-C8 180°; C9-C10-C11-N12 39°	0.88
5	C1-C2-C4-C5 -177°; C2-C4-C5-O6 174°; C4-C5-O6-C7 -78°; C5-O6-C7-C8 176°; C9-C10-C11-N12 139°	1.34

**O=C(/C=C/CO)OCC1CC1**

conformer	shape	relative energy (kcal/mol)
1	O1-C2-C3-C4 -2°; C3-C4-C5-O6 -4°; C4-C5-O6-H16 -65°; O1-C2-O7-C8 1°; C2-O7-C8-C9 179°	0.00
2	O1-C2-C3-C4 -1°; C3-C4-C5-O6 -1°; C4-C5-O6-H16 179°; O1-C2-O7-C8 0°; C2-O7-C8-C9 -79°	0.07
3	O1-C2-C3-C4 1°; C3-C4-C5-O6 0°; C4-C5-O6-H16 -180°; O1-C2-O7-C8 0°; C2-O7-C8-C9 180°	0.22
4	O1-C2-C3-C4 -1°; C3-C4-C5-O6 -125°; C4-C5-O6-H16 58°; O1-C2-O7-C8 -2°; C2-O7-C8-C9 -95°	0.34
5	O1-C2-C3-C4 -179°; C3-C4-C5-O6 4°; C4-C5-O6-H16 65°; O1-C2-O7-C8 1°; C2-O7-C8-C9 78°	0.49

**C=C/C=C/[N+](=O)[O-]**

conformer	shape	relative energy (kcal/mol)
1	C1-C2-C3-C4 -180°; C3-C4-N5-O6 -180°	0.00
2	C1-C2-C3-C4 -36°; C3-C4-N5-O6 178°	3.01